Conformers, calculated (isolated molecules, atoms numbered as in the SMILES, hydrogens last, ±0.1 kcal/mol):

C#C[C@@H]1Cc2nnn(C(F)F)c2C[C@H]1[N+](=O)[O-]

conformer	shape	energy above the lowest (kcal/mol)
1	N7-N8-C9-F10 121°; C13-C14-N15-O16 5°	0.00
2	N7-N8-C9-F10 -120°; C13-C14-N15-O16 66°	0.65

N[C@@H](Cc1ccc(C(F)(F)F)cc1)c1cccs1

conformer	shape	energy above the lowest (kcal/mol)
1	H19-N1-C2-C3 179°; N1-C2-C3-C4 -180°; C2-C3-C4-C5 88°; C6-C7-C8-F9 85°; N1-C2-C14-C15 142°	0.00
2	H19-N1-C2-C3 -179°; N1-C2-C3-C4 -62°; C2-C3-C4-C5 -82°; C6-C7-C8-F9 -155°; N1-C2-C14-C15 144°	0.21
3	H19-N1-C2-C3 179°; N1-C2-C3-C4 64°; C2-C3-C4-C5 86°; C6-C7-C8-F9 36°; N1-C2-C14-C15 164°	0.68
4	H19-N1-C2-C3 -176°; N1-C2-C3-C4 -175°; C2-C3-C4-C5 -94°; C6-C7-C8-F9 122°; N1-C2-C14-C15 133°	0.70
5	H19-N1-C2-C3 -179°; N1-C2-C3-C4 -179°; C2-C3-C4-C5 85°; C6-C7-C8-F9 151°; N1-C2-C14-C15 -43°	0.93

C=C(CO/C=C/CCl)c1ccc(C#N)cc1

conformer	shape	energy above the lowest (kcal/mol)
1	C1-C2-C3-O4 144°; C2-C3-O4-C5 -65°; C3-O4-C5-C6 -6°; C5-C6-C7-Cl8 -112°; C1-C2-C9-C10 140°	0.00
2	C1-C2-C3-O4 127°; C2-C3-O4-C5 176°; C3-O4-C5-C6 1°; C5-C6-C7-Cl8 112°; C1-C2-C9-C10 -29°	0.13
3	C1-C2-C3-O4 128°; C2-C3-O4-C5 178°; C3-O4-C5-C6 0°; C5-C6-C7-Cl8 -113°; C1-C2-C9-C10 150°	0.20
4	C1-C2-C3-O4 102°; C2-C3-O4-C5 178°; C3-O4-C5-C6 2°; C5-C6-C7-Cl8 114°; C1-C2-C9-C10 -154°	0.31
5	C1-C2-C3-O4 0°; C2-C3-O4-C5 178°; C3-O4-C5-C6 3°; C5-C6-C7-Cl8 114°; C1-C2-C9-C10 38°	0.60

C=C(CO/C=C\CCl)c1ccc(C#N)cc1

conformer	shape	energy above the lowest (kcal/mol)
1	C1-C2-C3-O4 134°; C2-C3-O4-C5 -64°; C3-O4-C5-C6 145°; C5-C6-C7-Cl8 -116°; C1-C2-C9-C10 152°	0.00
2	C1-C2-C3-O4 131°; C2-C3-O4-C5 167°; C3-O4-C5-C6 -142°; C5-C6-C7-Cl8 110°; C1-C2-C9-C10 -27°	0.89
3	C1-C2-C3-O4 -133°; C2-C3-O4-C5 65°; C3-O4-C5-C6 -140°; C5-C6-C7-Cl8 -112°; C1-C2-C9-C10 37°	1.08
4	C1-C2-C3-O4 -104°; C2-C3-O4-C5 -168°; C3-O4-C5-C6 156°; C5-C6-C7-Cl8 -100°; C1-C2-C9-C10 153°	1.15
5	C1-C2-C3-O4 112°; C2-C3-O4-C5 88°; C3-O4-C5-C6 -152°; C5-C6-C7-Cl8 113°; C1-C2-C9-C10 126°	1.78

Clc1ccc(Cl)c(CO[C@@]2(Cl)CCS2)c1

conformer	shape	energy above the lowest (kcal/mol)
1	C5-C7-C8-O9 177°; C7-C8-O9-C10 172°; C8-O9-C10-Cl11 65°	0.00
2	C5-C7-C8-O9 -178°; C7-C8-O9-C10 175°; C8-O9-C10-Cl11 69°	0.14
3	C5-C7-C8-O9 -174°; C7-C8-O9-C10 178°; C8-O9-C10-Cl11 71°	0.19
4	C5-C7-C8-O9 -76°; C7-C8-O9-C10 171°; C8-O9-C10-Cl11 67°	0.29

CC(C)/C(O)=C/C(=O)CC=O

conformer	shape	energy above the lowest (kcal/mol)
1	C1-C2-C4-O5 60°; C2-C4-O5-H19 180°; C4-C6-C7-O8 1°; C6-C7-C9-C10 -117°; C7-C9-C10-O11 135°; hydrogen bond O5-H···O8 1.64 Å	0.00
2	C1-C2-C4-O5 -59°; C2-C4-O5-H19 180°; C4-C6-C7-O8 0°; C6-C7-C9-C10 -103°; C7-C9-C10-O11 128°; hydrogen bond O5-H···O8 1.64 Å	0.07
3	C1-C2-C4-O5 64°; C2-C4-O5-H19 -179°; C4-C6-C7-O8 1°; C6-C7-C9-C10 -118°; C7-C9-C10-O11 133°; hydrogen bond O5-H···O8 1.64 Å	0.29
4	C1-C2-C4-O5 171°; C2-C4-O5-H19 178°; C4-C6-C7-O8 0°; C6-C7-C9-C10 -79°; C7-C9-C10-O11 113°; hydrogen bond O5-H···O8 1.65 Å	0.56
5	C1-C2-C4-O5 170°; C2-C4-O5-H19 -180°; C4-C6-C7-O8 0°; C6-C7-C9-C10 69°; C7-C9-C10-O11 -6°; hydrogen bond O5-H···O8 1.65 Å	1.55